## Isomers of C19H28N4S (calculated, gas phase, 298.15 K, ±0.3 kcal/mol)

isomer,enthalpy above the lowest of these (kcal/mol)
N[C@H]1[C@H](N[C@H]2CNc3ccccc3C2)NC[C@@H]2CC[C@@H]3SCC[C@@]213,5.6
N[C@H]1[C@H](N[C@@H]2CNc3ccccc3C2)NC[C@H]2CC[C@H]3SCC[C@@]231,3.4
N[C@H]1[C@H](N[C@H]2CNc3ccccc3C2)NC[C@H]2CC[C@@H]3SCC[C@@]213,2.8
N[C@H]1[C@H](N[C@@H]2CNc3ccccc3C2)NC[C@@H]2CC[C@H]3SCC[C@@]231,0.0